Conformers (computed, isolated molecules, atoms numbered as in the SMILES, hydrogens last, ±0.1 kcal/mol)

**COC(=O)[C@@H]1C[C@@H](Cl)C[C@@](OCCC(F)F)(N(C)C)C1**

conformer: shape, ΔE (kcal/mol)
1: C1-O2-C3-O4 4°; O2-C3-C5-C6 -179°; C9-C10-O11-C12 59°; C10-O11-C12-C13 177°; O11-C12-C13-C14 179°; C3 on C5 axial; Cl8 on C7 equatorial; O11 on C10 axial; N17 on C10 equatorial, 0.00
2: C1-O2-C3-O4 -1°; O2-C3-C5-C6 -12°; C9-C10-O11-C12 166°; C10-O11-C12-C13 173°; O11-C12-C13-C14 55°; C3 on C5 axial; Cl8 on C7 equatorial; O11 on C10 axial; N17 on C10 equatorial, 1.30
3: C1-O2-C3-O4 1°; O2-C3-C5-C6 -154°; C9-C10-O11-C12 179°; C10-O11-C12-C13 173°; O11-C12-C13-C14 -61°, 4.70
4: C1-O2-C3-O4 0°; O2-C3-C5-C6 60°; C9-C10-O11-C12 -75°; C10-O11-C12-C13 164°; O11-C12-C13-C14 -61°; C3 on C5 equatorial; Cl8 on C7 axial; O11 on C10 equatorial; N17 on C10 axial, 5.03
5: C1-O2-C3-O4 -1°; O2-C3-C5-C6 -68°; C9-C10-O11-C12 66°; C10-O11-C12-C13 -177°; O11-C12-C13-C14 77°, 5.79

**COC(=O)[C@@H]1C[C@H](Cl)C[C@@](OCCC(F)F)(N(C)C)C1**

1: C1-O2-C3-O4 -1°; O2-C3-C5-C6 -79°; C9-C10-O11-C12 -49°; C10-O11-C12-C13 -167°; O11-C12-C13-C14 63°; C3 on C5 equatorial; Cl8 on C7 equatorial; O11 on C10 equatorial; N17 on C10 axial, 0.00
2: C1-O2-C3-O4 1°; O2-C3-C5-C6 -160°; C9-C10-O11-C12 -52°; C10-O11-C12-C13 -175°; O11-C12-C13-C14 179°; C3 on C5 equatorial; Cl8 on C7 equatorial; O11 on C10 equatorial; N17 on C10 axial, 1.47
3: C1-O2-C3-O4 0°; O2-C3-C5-C6 43°; C9-C10-O11-C12 -62°; C10-O11-C12-C13 -117°; O11-C12-C13-C14 -60°; C3 on C5 equatorial; Cl8 on C7 equatorial; O11 on C10 equatorial; N17 on C10 axial, 2.24
4: C1-O2-C3-O4 0°; O2-C3-C5-C6 -1°; C9-C10-O11-C12 -53°; C10-O11-C12-C13 -177°; O11-C12-C13-C14 177°; C3 on C5 equatorial; Cl8 on C7 equatorial; O11 on C10 equatorial; N17 on C10 axial, 2.42
5: C1-O2-C3-O4 0°; O2-C3-C5-C6 -170°; C9-C10-O11-C12 -149°; C10-O11-C12-C13 -168°; O11-C12-C13-C14 77°; C3 on C5 equatorial; Cl8 on C7 equatorial; O11 on C10 equatorial; N17 on C10 axial, 2.99

**COC(=O)[C@@H]1C[C@H](Cl)C[C@](OCCC(F)F)(N(C)C)C1**

1: C1-O2-C3-O4 -1°; O2-C3-C5-C6 -65°; C9-C10-O11-C12 -173°; C10-O11-C12-C13 -114°; O11-C12-C13-C14 -174°; C3 on C5 equatorial; Cl8 on C7 equatorial; O11 on C10 axial; N17 on C10 equatorial, 0.00
2: C1-O2-C3-O4 1°; O2-C3-C5-C6 -157°; C9-C10-O11-C12 -176°; C10-O11-C12-C13 -113°; O11-C12-C13-C14 -172°; C3 on C5 equatorial; Cl8 on C7 equatorial; O11 on C10 axial; N17 on C10 equatorial, 2.23
3: C1-O2-C3-O4 1°; O2-C3-C5-C6 -163°; C9-C10-O11-C12 162°; C10-O11-C12-C13 169°; O11-C12-C13-C14 -81°; C3 on C5 equatorial; Cl8 on C7 equatorial; O11 on C10 axial; N17 on C10 equatorial, 2.58
4: C1-O2-C3-O4 -1°; O2-C3-C5-C6 -46°; C9-C10-O11-C12 180°; C10-O11-C12-C13 179°; O11-C12-C13-C14 -178°, 3.60
5: C1-O2-C3-O4 -2°; O2-C3-C5-C6 -44°; C9-C10-O11-C12 -177°; C10-O11-C12-C13 -177°; O11-C12-C13-C14 180°, 3.88

**CN[C@@H]1SCNC[C@H]1[Si](C)(C)CS(N)(=O)=O**

1: C1-N2-C3-S4 57°; C7-C8-Si9-C10 75°; C8-Si9-C12-S13 -68°; Si9-C12-S13-N14 177°; C12-S13-N14-H36 -115°; N2 on C3 equatorial; Si9 on C8 equatorial, 0.00
2: C1-N2-C3-S4 54°; C7-C8-Si9-C10 -39°; C8-Si9-C12-S13 160°; Si9-C12-S13-N14 -76°; C12-S13-N14-H36 -125°; N2 on C3 equatorial; Si9 on C8 equatorial, 1.51
3: C1-N2-C3-S4 64°; C7-C8-Si9-C10 -165°; C8-Si9-C12-S13 99°; Si9-C12-S13-N14 -67°; C12-S13-N14-H36 -157°; N2 on C3 equatorial; Si9 on C8 equatorial; hydrogen bond N14-H···N2 2.15 Å, 2.51
4: C1-N2-C3-S4 -60°; C7-C8-Si9-C10 -81°; C8-Si9-C12-S13 159°; Si9-C12-S13-N14 171°; C12-S13-N14-H36 120°; N2 on C3 axial; Si9 on C8 axial, 2.75
5: C1-N2-C3-S4 -59°; C7-C8-Si9-C10 76°; C8-Si9-C12-S13 98°; Si9-C12-S13-N14 74°; C12-S13-N14-H36 125°; N2 on C3 axial; Si9 on C8 axial; hydrogen bond N6-H···O15 2.30 Å, 3.17

**O=C(O)N(c1ccc(F)cc1)c1ccc(Cl)cc1**

1: O1-C2-O3-H19 1°; O1-C2-N4-C5 177°; C2-N4-C5-C6 117°; C2-N4-C12-C13 143°, 0.00
2: O1-C2-O3-H19 177°; O1-C2-N4-C5 173°; C2-N4-C5-C6 118°; C2-N4-C12-C13 -40°, 4.15

**COC(=O)/C=N/CC(N)=O**

1: C1-O2-C3-O4 0°; O2-C3-C5-N6 -3°; C5-N6-C7-C8 -137°; N6-C7-C8-N9 -14°; C7-C8-N9-H17 -179°, 0.00
2: C1-O2-C3-O4 0°; O2-C3-C5-N6 -176°; C5-N6-C7-C8 136°; N6-C7-C8-N9 15°; C7-C8-N9-H17 179°, 0.31